Reaction thermochemistry (calculated, isolated molecules, 298.15 K, from a machine-learned potential, ±0.8 kcal/mol)

reaction: reaction enthalpy (kcal/mol); ΔG (kcal/mol)
Cc1nc2ccc(S)cc2[nH]1 + chlorine (ClCl) = Sc1ccc2nc(CCl)[nH]c2c1 + hydrogen chloride (Cl): -25.9; -24.9
Cc1nc2ccc(S)cc2[nH]1 + nitric acid (O[N+](=O)[O-]) = Cc1nc2cc([N+](=O)[O-])c(S)cc2[nH]1 + water (O): -27.6; -25.4
Cc1nc2ccc(S)cc2[nH]1 + nitric acid (O[N+](=O)[O-]) = Cc1nc2ccc(S)c([N+](=O)[O-])c2[nH]1 + water (O): -30.7; -28.0
Cc1nc2ccc(S)cc2[nH]1 + chlorine (ClCl) = Cc1nc2ccc(S)c(Cl)c2[nH]1 + hydrogen chloride (Cl): -30.0; -29.2
Cc1nc2ccc(S)cc2[nH]1 + chlorine (ClCl) = Cc1nc2cc(Cl)c(S)cc2[nH]1 + hydrogen chloride (Cl): -28.6; -28.0
Cc1nc2ccccc2[nH]1 + nitric acid (O[N+](=O)[O-]) = Cc1nc2c([N+](=O)[O-])cccc2[nH]1 + water (O): -26.3; -25.0
Cc1nc2ccccc2[nH]1 + chlorine (ClCl) = ClCc1nc2ccccc2[nH]1 + hydrogen chloride (Cl): -26.0; -25.1
Cc1nc2ccccc2[nH]1 + nitric acid (O[N+](=O)[O-]) = Cc1nc2cc([N+](=O)[O-])ccc2[nH]1 + water (O): -31.6; -30.2
Cc1nc2ccccc2[nH]1 + chlorine (ClCl) = Cc1nc2cc(Cl)ccc2[nH]1 + hydrogen chloride (Cl): -29.1; -28.7
Cc1nc2ccccc2[nH]1 + chlorine (ClCl) = Cc1nc2ccc(Cl)cc2[nH]1 + hydrogen chloride (Cl): -29.2; -28.7
Clc1ccc2nc(Br)[nH]c2c1 + nitric acid (O[N+](=O)[O-]) = O=[N+]([O-])c1c(Cl)ccc2nc(Br)[nH]c12 + water (O): -24.8; -23.1
Clc1ccc2nc(Br)[nH]c2c1 + hydrogen chloride (Cl) = Clc1ccc2nc(Cl)[nH]c2c1 + hydrogen bromide (Br): 0.7; 0.7
Clc1ccc2nc(Br)[nH]c2c1 + chlorine (ClCl) = Clc1cc(Cl)c2nc(Br)[nH]c2c1 + hydrogen chloride (Cl): -27.2; -26.8
Clc1ccc2nc(Br)[nH]c2c1 + nitric acid (O[N+](=O)[O-]) = O=[N+]([O-])c1cc(Cl)cc2[nH]c(Br)nc12 + water (O): -23.6; -22.2
Clc1ccc2nc(Br)[nH]c2c1 + chlorine (ClCl) = Clc1cc2nc(Br)[nH]c2cc1Cl + hydrogen chloride (Cl): -26.2; -25.7
Clc1ccc2nc(C3CC3)[nH]c2c1 + nitric acid (O[N+](=O)[O-]) = O=[N+]([O-])c1cc2nc(C3CC3)[nH]c2cc1Cl + water (O): -23.9; -22.5
Clc1ccc2nc(C3CC3)[nH]c2c1 + chlorine (ClCl) = Clc1ccc2nc(C3CC3)[nH]c2c1Cl + hydrogen chloride (Cl): -28.2; -27.6
Clc1ccc2nc(C3CC3)[nH]c2c1 + chlorine (ClCl) = Clc1ccc2nc(C3CC3Cl)[nH]c2c1 + hydrogen chloride (Cl): -27.8; -27.2
Clc1ccc2nc(C3CC3)[nH]c2c1 + hydrogen ([H][H]) = CC(C)c1nc2ccc(Cl)cc2[nH]1: -36.0; -28.1
Clc1ccc2nc(C3CC3)[nH]c2c1 + chlorine (ClCl) = Clc1cc2nc(C3CC3)[nH]c2cc1Cl + hydrogen chloride (Cl): -26.7; -26.1
Clc1ccc2nc(C3CC3)[nH]c2c1 + nitric acid (O[N+](=O)[O-]) = O=[N+]([O-])c1c(Cl)ccc2nc(C3CC3)[nH]c12 + water (O): -26.1; -24.4
Clc1ccc2nc(C3CC3)[nH]c2c1 + hydrogen ([H][H]) = CCCc1nc2ccc(Cl)cc2[nH]1: -34.9; -27.1
Clc1ccc2nc(C3CC3)[nH]c2c1 + chlorine (ClCl) = Clc1ccc2nc(C3(Cl)CC3)[nH]c2c1 + hydrogen chloride (Cl): -28.7; -27.8
Clc1ccc2nc(Cc3ccccc3)[nH]c2c1 + chlorine (ClCl) = Clc1cc2nc(Cc3ccccc3)[nH]c2cc1Cl + hydrogen chloride (Cl): -26.7; -26.0
Clc1ccc2nc(Cc3ccccc3)[nH]c2c1 + nitric acid (O[N+](=O)[O-]) = O=[N+]([O-])c1cc2nc(Cc3ccccc3)[nH]c2cc1Cl + water (O): -23.8; -22.3
Clc1ccc2nc(Cc3ccccc3)[nH]c2c1 + nitric acid (O[N+](=O)[O-]) = O=[N+]([O-])c1c(Cl)ccc2nc(Cc3ccccc3)[nH]c12 + water (O): -25.6; -23.7
Clc1ccc2nc(Cc3ccccc3)[nH]c2c1 + methane (C) = toluene (Cc1ccccc1) + Cc1nc2ccc(Cl)cc2[nH]1: 3.2; -0.6
Clc1ccc2nc(Cc3ccccc3)[nH]c2c1 + chlorine (ClCl) = Clc1ccc2nc(C(Cl)c3ccccc3)[nH]c2c1 + hydrogen chloride (Cl): -26.2; -25.5
Clc1ccc2nc(Cc3ccccc3)[nH]c2c1 + chlorine (ClCl) = Clc1cccc(Cc2nc3ccc(Cl)cc3[nH]2)c1 + hydrogen chloride (Cl): -29.1; -28.2
Clc1nc2ccc(Br)cc2[nH]1 + nitric acid (O[N+](=O)[O-]) = O=[N+]([O-])c1c(Br)ccc2nc(Cl)[nH]c12 + water (O): -24.8; -23.1
Clc1nc2ccc(Br)cc2[nH]1 + chlorine (ClCl) = Clc1nc2c(Cl)cc(Br)cc2[nH]1 + hydrogen chloride (Cl): -27.3; -26.8
Clc1nc2ccc(Br)cc2[nH]1 + hydrogen chloride (Cl) = Clc1ccc2nc(Cl)[nH]c2c1 + hydrogen bromide (Br): 1.1; 1.1
Clc1nc2ccc(Br)cc2[nH]1 + chlorine (ClCl) = Clc1nc2cc(Cl)c(Br)cc2[nH]1 + hydrogen chloride (Cl): -26.3; -25.7
Clc1nc2ccc(Br)cc2[nH]1 + nitric acid (O[N+](=O)[O-]) = O=[N+]([O-])c1cc2nc(Cl)[nH]c2cc1Br + water (O): -22.0; -20.9